# Calculated reaction energies (isolated molecules, 298.15 K, ±0.7 kcal/mol)

| reaction | type | ΔH (kcal/mol) | ΔG (kcal/mol) |
| --- | --- | --- | --- |
| CC(=O)C1CC(C)OC1=O + hydroxylamine, NO → CC(=NO)C1CC(C)OC1=O + water, O | oxime formation | -9.9 | -8.5 |
| CC(=O)C1CC(C)OC1=O + hydrogen cyanide, C#N → CC1CC(C(C)(O)C#N)C(=O)O1 | addition of hydrogen cyanide to the carbonyl group | -12.6 | -0.6 |
| COC(=O)CC=C=CBr + water, O → methanol, CO + O=C(O)CC=C=CBr | hydrolysis of the C(=O)-O bond | 5.2 | 4.1 |
| COC(=O)CC=C=CBr + 1,3-butadiene, C=CC=C → COC(=O)CC=C1CC=CCC1Br | Diels-Alder reaction with 1,3-butadiene | -56.1 | -40.3 |
| O=C1CC(C(F)(F)F)CN1Cc1ccccc1 + nitric acid, O[N+](=O)[O-] → O=C1CC(C(F)(F)F)CN1Cc1cccc([N+](=O)[O-])c1 + water, O | nitration of the aromatic ring with nitric acid | -30.1 | -28.3 |
| O=C1CC(C(F)(F)F)CN1Cc1ccccc1 + chlorine, ClCl → O=C1CC(C(F)(F)F)CN1Cc1ccccc1Cl + hydrogen chloride, Cl | chlorination of the aromatic ring | -29.6 | -28.7 |
| [O-][O+]=Cc1ccc(Cl)cc1 + chlorine, ClCl → [O-][O+]=Cc1ccc(Cl)cc1Cl + hydrogen chloride, Cl | chlorination of the aromatic ring | -26.9 | -26.4 |
| [O-][O+]=Cc1ccc(Cl)cc1 + methane, C → C=[O+][O-] + Cc1ccc(Cl)cc1 | exchange of groups with methane | 13.4 | 10.5 |
| O=Cc1cc2cccc(C(F)(F)F)c2[nH]1 + chlorine, ClCl → O=Cc1cc2cc(Cl)cc(C(F)(F)F)c2[nH]1 + hydrogen chloride, Cl | chlorination of the aromatic ring | -27.9 | -27.5 |
| O=Cc1cc2cccc(C(F)(F)F)c2[nH]1 + water, O → OC(O)c1cc2cccc(C(F)(F)F)c2[nH]1 | hydration of the carbonyl group | -2.8 | 8.4 |
| CCCc1ccccc1 + nitric acid, O[N+](=O)[O-] → CCCc1ccc([N+](=O)[O-])cc1 + water, O | nitration of the aromatic ring with nitric acid | -31.3 | -29.9 |
| CCCc1ccccc1 + methane, C → propane, CCC + toluene, Cc1ccccc1 | exchange of groups with methane | 2.9 | 1.0 |
| CSCC(=O)CC(O)[N+](=O)[O-] + hydrogen peroxide, OO → CS(=O)CC(=O)CC(O)[N+](=O)[O-] + water, O | oxidation of the sulfur atom with hydrogen peroxide | -52.6 | -50.9 |
| CSCC(=O)CC(O)[N+](=O)[O-] + hydroxylamine, NO → CSCC(CC(O)[N+](=O)[O-])=NO + water, O | oxime formation | -11.3 | -9.1 |
| C=CCC(=O)CC(F)(F)F + hydrogen chloride, Cl → O=C(CCCCl)CC(F)(F)F | addition of hydrogen chloride to the C=C bond | -16.7 | -5.5 |
| C=CCC(=O)CC(F)(F)F + hydrogen, [H][H] → C=CCC(O)CC(F)(F)F | hydrogenation of the C=O bond | -18.1 | -9.0 |